Isomers, computed (gas phase, 298.15 K)

C12H18N2O2S2 (±1.2 kJ/mol):

isomer,enthalpy above the lowest of these (kJ/mol)
c1nc(O[C@H]2OCC[C@H]3CCSC[C@@H]3CS2)c[nH]1,0
c1nc(O[C@H]2OCC[C@H]3CCSC[C@H]3CS2)c[nH]1,4
c1nc(O[C@H]2OCC[C@@H]3CCSC[C@H]3CS2)c[nH]1,11
c1nc(O[C@H]2OCC[C@@H]3CCSC[C@@H]3CS2)c[nH]1,13

C13H10ClF3 (±3 kJ/mol):

isomer,enthalpy above the lowest of these (kJ/mol)
FC(F)(F)c1ccc([C@@H]2C=C[C@H](Cl)C=C2)cc1,0
FC(F)(F)/C=C/C=C/C=C/c1ccc(Cl)cc1,43

C18H22FN3O2 (±1.4 kJ/mol):

isomer,enthalpy above the lowest of these (kJ/mol)
CC(C)O[C@](F)(c1ccc2c(c1)CCC[C@H](N)O2)c1cnccn1,0
CC(C)O[C@](F)(c1ccc2c(c1)CCC[C@@H](N)O2)c1cnccn1,1

C5H7F3O (±1.7 kJ/mol):

isomer,enthalpy above the lowest of these (kJ/mol)
CC/C(O)=C/C(F)(F)F,0
C/C=C(\O)CC(F)(F)F,2
CC(C)=COC(F)(F)F,15
OC/C=C/CC(F)(F)F,31
C/C(=C\C(F)(F)F)CO,34

C10H10F3NO (±3 kJ/mol):

isomer,enthalpy above the lowest of these (kJ/mol)
CCc1cccc(C(F)(F)F)c1C(N)=O,0
FC(F)(F)Oc1cccc2c1CCNC2,76
FC(F)(F)Oc1ccc2c(c1)CNCC2,78
ONc1ccc(C(F)(F)F)c2c1CCC2,182
C#CC[C@](C)(CC(F)F)c1nc(F)co1,312

C5H9BO3 (±1.7 kJ/mol):

isomer,enthalpy above the lowest of these (kJ/mol)
C[C@H](C=O)/C=C\B(O)O,0
CCC(=C=O)CB(O)O,13
O=C[C@H]1CC[C@@H]1B(O)O,27
C=CO[C@H](C=C)B(O)O,89
COC=C=CCB(O)O,143
OC[C@H]1[C@H]2[C@@H](B(O)O)[C@@H]12,171

C10H11NO (±0.9 kJ/mol):

isomer,enthalpy above the lowest of these (kJ/mol)
Cc1ccc(/N=C/C=C\O)cc1,0
Cc1ccc(/N=C/C=C/O)cc1,32
Cc1ccc(/N=C\C=C\O)cc1,41
Cc1ccc(/N=C\C=C/O)cc1,48

CH3NO2S (±1 kJ/mol):

isomer,enthalpy above the lowest of these (kJ/mol)
O=C(O)NS,0
O=NOCS,305
O=[N+]([O-])CS,307